# Geometry and vibrations (computed, isolated molecules, Å, at the energy minimum)

## O=C[C@H]1CN[C@@H]2Cc3ncnnc3[C@H]2C1, C10H12N4O

27
C10H12N4O
H -0.531 -0.118 -1.445
C -3.305 2.508 0.940
C 1.760 -1.251 -1.130
H -0.570 2.243 -2.074
N -2.149 0.715 1.798
C 1.765 -3.140 0.520
C 1.554 -1.663 0.324
O 2.081 -3.909 -0.354
H 0.081 -1.480 1.924
H -0.614 -1.815 0.340
C -1.271 0.945 0.851
C -1.415 1.985 -0.092
C -0.269 1.967 -1.066
H 2.770 -1.505 -1.443
N -2.445 2.796 -0.064
H 2.303 -1.156 0.944
H 1.723 0.447 -2.254
H 0.515 2.653 -0.733
C 0.012 0.222 0.584
C 0.169 -1.257 0.860
C 0.198 0.517 -0.910
N -3.218 1.539 1.837
H 0.810 0.763 1.110
H -4.181 3.135 1.023
H 1.068 -1.833 -1.753
H 1.601 -3.501 1.552
N 1.555 0.194 -1.289

Frequencies (harmonic, cm-1): 56, 93, 105, 150, 168, 230, 259, 273, 318, 348, 383, 416, 444, 482, 511, 538, 580, 623, 676, 709, 782, 795, 812, 838, 893, 908, 916, 934, 962, 985, 1016, 1035, 1051, 1091, 1103, 1123, 1150, 1166, 1177, 1207, 1221, 1222, 1241, 1254, 1287, 1298, 1307, 1311, 1340, 1364, 1365, 1397, 1419, 1422, 1428, 1441, 1479, 1480, 1497, 1507, 1592, 1623, 1776, 2902, 2918, 2976, 2996, 3011, 3037, 3042, 3095, 3111, 3124, 3208, 3521
Zero-point energy: 138.0 kcal/mol
Entropy at 298.15 K (vibrations below 60 cm^-1 counted as 60): 446.9 J/(mol K)
Rotational constants (GHz): 1.544, 0.354, 0.298

## O=C[C@H]1CN[C@@H]2Cc3ncnnc3[C@@H]2C1, C10H12N4O

27
C10H12N4O
C -1.659 1.536 -0.818
C 0.493 0.621 -1.273
C -0.746 0.949 -1.854
N 1.226 -0.201 -3.252
C 1.335 0.135 1.100
H -0.784 -0.471 2.725
O 1.072 -2.399 3.371
H 0.670 -1.767 0.369
C 1.472 -2.025 2.295
H -1.220 1.716 1.329
H -0.076 -0.068 -4.810
H -1.269 -1.969 1.962
C -0.780 -1.015 1.777
H 1.437 0.636 2.066
N 1.462 0.045 -1.946
H 2.335 0.009 0.683
H 2.505 -2.253 1.972
H -2.692 1.210 -0.922
C 0.508 1.017 0.175
N -1.572 -0.261 0.812
H 0.890 2.042 0.229
H -1.680 -0.807 -0.036
N -0.992 0.721 -3.123
C 0.658 -1.221 1.321
C 0.054 0.148 -3.759
C -1.016 1.048 0.492
H -1.634 2.626 -0.886

Frequencies (harmonic, cm-1): 50, 83, 89, 116, 201, 217, 244, 284, 320, 347, 384, 404, 454, 507, 544, 567, 576, 667, 707, 728, 751, 761, 793, 852, 875, 892, 910, 924, 950, 967, 994, 1006, 1036, 1058, 1081, 1114, 1135, 1154, 1168, 1184, 1208, 1245, 1250, 1263, 1274, 1295, 1317, 1334, 1336, 1350, 1369, 1378, 1410, 1413, 1426, 1434, 1470, 1484, 1495, 1511, 1593, 1618, 1775, 2917, 2999, 3013, 3034, 3049, 3052, 3071, 3087, 3114, 3124, 3209, 3495
Zero-point energy: 138.0 kcal/mol
Entropy at 298.15 K (vibrations below 60 cm^-1 counted as 60): 449.0 J/(mol K)
Rotational constants (GHz): 1.249, 0.430, 0.365

## CP(C)c1nc(O)c(C(=O)OC(C)(C)C)c2occc12, C14H18NO4P

38
C14H18NO4P
H 2.121 3.131 -4.839
H 0.809 2.054 -4.362
O -1.298 -1.084 1.441
C 1.906 0.952 -1.791
H 3.437 3.418 -1.819
C 0.202 -0.571 -3.103
C -2.820 -0.419 3.239
C -3.142 -2.447 1.817
C 3.996 2.714 -2.432
H -0.763 -3.193 2.945
C 0.096 -0.319 -0.859
O 0.070 0.118 2.771
C 0.430 0.101 0.433
H -3.830 -2.888 2.536
H -2.637 -3.246 1.277
H 1.305 3.369 -3.278
H 1.416 1.072 2.350
H -2.110 0.202 3.777
C 1.658 2.625 -3.992
H -3.710 -1.851 1.105
C 0.821 0.083 -1.978
C 1.556 0.955 0.491
C -0.818 -1.285 -2.587
O -0.908 -1.148 -1.219
H -0.577 -1.808 4.037
H -1.957 -2.901 4.212
C -2.131 -1.580 2.544
N 2.254 1.362 -0.574
H -3.353 0.191 2.510
H 4.541 3.245 -3.213
H -1.556 -1.930 -3.026
H -3.547 -0.816 3.947
H 0.489 -0.525 -4.139
C -0.273 -0.279 1.665
C -1.293 -2.417 3.495
P 2.900 1.494 -3.234
H 4.712 2.196 -1.797
O 2.003 1.429 1.651

Frequencies (harmonic, cm-1): 24, 34, 40, 74, 80, 112, 128, 139, 164, 176, 189, 203, 206, 219, 235, 243, 261, 269, 273, 289, 328, 347, 359, 380, 399, 431, 457, 466, 497, 507, 578, 590, 634, 687, 690, 713, 736, 750, 766, 778, 815, 832, 837, 837, 874, 881, 891, 894, 910, 928, 940, 943, 972, 972, 1044, 1053, 1059, 1066, 1092, 1165, 1190, 1212, 1273, 1289, 1300, 1316, 1326, 1333, 1354, 1391, 1405, 1406, 1419, 1429, 1440, 1458, 1461, 1475, 1476, 1478, 1495, 1496, 1502, 1504, 1511, 1532, 1580, 1613, 1645, 1716, 3032, 3042, 3046, 3047, 3051, 3119, 3121, 3122, 3131, 3133, 3133, 3134, 3146, 3158, 3161, 3261, 3291, 3443
Zero-point energy: 190.2 kcal/mol
Entropy at 298.15 K (vibrations below 60 cm^-1 counted as 60): 611.6 J/(mol K)
Rotational constants (GHz): 0.673, 0.178, 0.148

## 3-dihydroxyborylpyridine, OB(O)c1cccnc1, C5H6BNO2

15
C5H6BNO2
O 2.753 0.848 0.016
C 0.272 0.098 0.051
N -0.804 -1.091 -1.768
H 2.759 0.464 -0.860
H 1.161 -0.552 -1.808
O 1.456 1.295 1.906
H -2.999 -0.521 0.718
C -1.937 -1.075 -1.063
C 0.259 -0.514 -1.204
C -0.933 0.092 0.760
B 1.551 0.764 0.657
H -0.979 0.551 1.737
H -2.793 -1.545 -1.532
H 2.285 1.684 2.191
C -2.053 -0.500 0.197

Frequencies (harmonic, cm-1): 31, 138, 167, 331, 376, 409, 421, 498, 540, 582, 633, 676, 725, 755, 824, 945, 988, 997, 1016, 1028, 1046, 1056, 1130, 1145, 1223, 1266, 1365, 1394, 1409, 1459, 1518, 1612, 1641, 3129, 3174, 3194, 3210, 3859, 3896
Zero-point energy: 71.2 kcal/mol
Entropy at 298.15 K (vibrations below 60 cm^-1 counted as 60): 364.6 J/(mol K)
Rotational constants (GHz): 3.779, 1.145, 0.879

## C=C(CCO)CO/C=C/Oc1ccccc1, C13H16O3

32
C13H16O3
O -2.398 -0.229 0.503
H 4.159 -1.876 -0.795
H 3.992 -1.961 0.961
H 1.698 -1.108 0.833
H -1.047 -0.222 -1.095
C 3.447 -2.036 0.015
H -1.207 -2.413 1.084
H -0.224 1.371 0.312
H 1.300 -2.884 -2.027
C -1.356 -0.770 -0.218
C 1.635 0.134 -2.125
C -2.294 3.807 1.463
O 0.107 -2.671 -0.444
H -0.086 -1.811 -2.317
C 2.373 -0.953 -0.014
H 2.860 0.011 0.142
H 2.300 0.967 -1.943
C 1.569 -0.898 -1.282
C -1.140 3.196 0.993
C -3.458 3.053 1.602
H -4.362 1.108 1.366
C -3.469 1.708 1.269
H 1.036 0.165 -3.026
H -4.362 3.517 1.969
C -0.849 -1.936 0.184
O 2.941 -3.348 -0.161
C -1.132 1.842 0.660
C -2.304 1.107 0.797
H 2.095 -3.409 0.291
H -2.289 4.856 1.720
C 0.695 -2.086 -1.605
H -0.229 3.769 0.886

Frequencies (harmonic, cm-1): 23, 34, 42, 61, 76, 109, 143, 191, 212, 226, 255, 295, 333, 346, 379, 390, 420, 432, 446, 513, 527, 593, 607, 621, 667, 703, 713, 767, 788, 813, 836, 846, 876, 907, 924, 936, 941, 980, 982, 998, 1005, 1016, 1044, 1051, 1074, 1100, 1119, 1156, 1172, 1181, 1190, 1209, 1273, 1277, 1299, 1316, 1323, 1336, 1340, 1357, 1363, 1385, 1397, 1438, 1457, 1486, 1492, 1496, 1527, 1530, 1638, 1650, 1698, 1725, 3013, 3029, 3040, 3079, 3093, 3130, 3137, 3183, 3191, 3200, 3206, 3210, 3213, 3216, 3226, 3807
Zero-point energy: 167.3 kcal/mol
Entropy at 298.15 K (vibrations below 60 cm^-1 counted as 60): 526.1 J/(mol K)
Rotational constants (GHz): 1.096, 0.247, 0.224

## C=C[C@H](N/C=C/Cc1ccccc1)OC, C13H17NO

32
C13H17NO
H -1.180 2.016 -0.434
H 2.421 -2.530 1.486
H 3.344 2.649 0.951
C 1.498 -1.963 1.646
H -4.156 -1.045 -3.696
C -4.002 -1.670 -1.649
H 2.944 1.034 3.529
C -3.665 -0.888 -2.746
C -2.692 0.101 -2.624
H 0.765 1.551 0.835
C -0.957 1.361 -1.279
H -4.758 -2.437 -1.740
H -0.958 1.985 -2.176
C 1.123 0.924 0.029
N 2.395 0.385 0.246
H 3.664 -0.564 1.525
H -1.871 -0.330 0.625
H 0.846 -2.526 2.308
C -3.359 -1.461 -0.431
H 0.759 0.085 -1.858
H -2.435 0.712 -3.481
O 1.764 -0.730 2.279
C 2.997 1.234 2.467
H 2.646 -0.320 -0.429
C 2.747 0.034 1.597
H -3.618 -2.065 0.427
C 3.292 2.448 2.012
H 0.993 -1.822 0.687
H 3.486 3.260 2.696
C -2.382 -0.481 -0.318
C -2.040 0.316 -1.413
C 0.391 0.739 -1.073

Frequencies (harmonic, cm-1): 18, 20, 36, 66, 104, 115, 142, 162, 210, 218, 248, 299, 309, 329, 367, 410, 429, 457, 533, 572, 584, 588, 629, 648, 711, 757, 769, 806, 847, 859, 904, 927, 943, 962, 970, 983, 987, 1003, 1018, 1022, 1037, 1050, 1090, 1106, 1131, 1135, 1171, 1186, 1197, 1201, 1221, 1228, 1243, 1284, 1312, 1321, 1340, 1344, 1357, 1364, 1414, 1444, 1476, 1481, 1489, 1499, 1505, 1520, 1532, 1633, 1653, 1698, 1729, 2986, 2994, 3029, 3063, 3074, 3132, 3142, 3154, 3166, 3169, 3183, 3184, 3186, 3192, 3205, 3249, 3591
Zero-point energy: 171.6 kcal/mol
Entropy at 298.15 K (vibrations below 60 cm^-1 counted as 60): 517.6 J/(mol K)
Rotational constants (GHz): 1.267, 0.261, 0.232